## Tautomers (computed, isolated molecules, 298.15 K, ±0.03 eV)

tautomer A: tautomer B, ΔH (A to B) (eV), ΔG (A to B) (eV)
COc1cccc2ccc(C(C)=O)cc12: C=C(O)c1ccc2cccc(OC)c2c1, 0.573, 0.588
COc1cccc2ccc(NC(C)=O)cc12: C=C(O)Nc1ccc2cccc(OC)c2c1, 1.029, 1.058
COc1cccc2ccc(NC(C)=O)cc12: COc1cccc2ccc(N=C(C)O)cc12, 0.414, 0.437
COc1cccc2ccc(OC(C)=O)cc12: C=C(O)Oc1ccc2cccc(OC)c2c1, 1.051, 1.073
CS(=O)(=O)c1cccc2ccc(S)cc12: CS(=O)(=O)c1cccc2c1CC(=S)C=C2, 0.729, 0.735
CSc1ccc2cccc(C(C)=O)c2c1: C=C(O)c1cccc2ccc(SC)cc12, 0.505, 0.503
CSc1ccc2cccc(C(N)=O)c2c1: CSc1ccc2cccc(C(=N)O)c2c1, 0.522, 0.536